# Computed acidities of CCC=C(c1ccc(N)cc1)C1CC1 (isolated molecules, 298.15 K, machine-learned potential, ±0.6 kcal/mol)

ion formed,atom,deprotonation enthalpy (kcal/mol)
CCC=C(c1ccc([NH-])cc1)C1CC1,N,362.3